Isomers of C19H30N4 (calculated, gas phase, 298.15 K, machine-learned potential, ±1.4 kJ/mol):

| isomer | relative enthalpy (kJ/mol) |
| --- | --- |
| c1nnc2c(n1)CCC[C@H]2CCC[C@H]1NCC[C@H]2CCCC[C@H]21 | 0.0 |
| c1nnc2c(n1)CCC[C@H]2CCC[C@@H]1NCC[C@H]2CCCC[C@H]21 | 2.0 |
| c1nnc2c(n1)CCC[C@H]2CCC[C@H]1NCC[C@H]2CCCC[C@@H]21 | 12.1 |
| c1nnc2c(n1)CCC[C@H]2CCC[C@H]1NCC[C@@H]2CCCC[C@H]21 | 21.5 |